Enthalpies of isomers, calculated (isolated molecules, 298.15 K)

C6H9N3O (±0.5 kcal/mol):

isomer: relative enthalpy (kcal/mol)
NCc1nc2c(o1)CCN2: 0.0
NCc1nnccc1CO: 0.8
COc1nnnc(C)c1C: 12.8
C1CCc2onnc2NC1: 12.9
c1ncn(COC2CC2)n1: 14.1
CC/C(=C/N)c1conn1: 18.6
CN[C@@H]1CCc2onnc21: 28.0
CCc1ccnnc1NO: 29.0

C8H12O3 (±0.5 kcal/mol):

COC(=O)[C@@H]1CCCCC1=O: 0.0
COC(=O)/C=C/CCC(C)=O: 14.3
C=C(C)C[C@@H](C=O)OC(C)=O: 18.2
CC(C)CC(=O)C(=O)CC=O: 19.2
CC(=O)O/C=C/C=C/CCO: 27.0
C=CC[C@@H](O)/C=C/C(=O)OC: 31.1
C=C(C)CC(=O)[C@@H](O)[C@@H]1CO1: 50.3
COCCC=C=CC(=O)OC: 55.0

C9H8ClN5O (±0.7 kcal/mol):

NCc1ccc2nnnc(Cl)c2c1C(N)=O: 0.0
Cc1nnc(/N=C/c2cc(Cl)c(C)nn2)o1: 14.0
Cl/C(=C/c1nn[nH]n1)COc1cccnc1: 24.3

C10H7F4NO2 (±0.3 kcal/mol):

O=C(CC(F)(F)F)O/N=C/c1ccc(F)cc1: 0.0
O=C(CC(F)(F)F)O/N=C\c1ccc(F)cc1: 1.7

C7H9NO3S (±0.5 kcal/mol):

O=C(OCCCO)c1ccns1: 0.0
COC(=O)c1cc(CCO)sn1: 2.1
COC(=O)c1oc(N)cc1SC: 7.3
C#C[C@@H]1CC(=O)N(S(C)(=O)=O)C1: 35.9
C[S@@](=O)[C@@H](O)/C=C/C(=O)CC#N: 36.7
C#CCCC(=O)O/N=C\[S@@](C)=O: 96.0

C9H13NS (±0.5 kcal/mol):

CC(C)(C)c1ccc(S)nc1: 0.0
CC(C)(C)c1cncc(S)c1: 2.8

C17H32NO2P (±0.3 kcal/mol):

COC1(NC(=O)[C@@H]2C[C@H](CP(C)C)C[C@H]2C)CCCCC1: 0.0
COC1(NC(=O)[C@@H]2C[C@@H](CP(C)C)C[C@H]2C)CCCCC1: 0.9
COC1(NC(=O)[C@@H]2C[C@@H](CP(C)C)C[C@@H]2C)CCCCC1: 1.5
COC1(NC(=O)[C@@H]2C[C@H](CP(C)C)C[C@@H]2C)CCCCC1: 2.1

C9H15NO (±0.2 kcal/mol):

CO[C@H]1CC[C@@H](CC#N)CC1: 0.0
CO[C@H]1CC[C@H](CC#N)CC1: 0.3